Calculated enthalpies of homolysis (isolated molecules, 298.15 K, machine-learned potential, ±2 kJ/mol):

**CS(=O)(=O)C1CCN(Cc2ccccc2)C(=O)C1**

bond: radicals formed | enthalpy of homolysis (kJ/mol)
C-S: C[S](=O)=O + O=C1C[CH]CCN1Cc1ccccc1 | 298
C-S: [CH3] + O=C1CC([S](=O)=O)CCN1Cc1ccccc1 | 302
C-N: CS(=O)(=O)C1CC[N]C(=O)C1 + [CH2]c1ccccc1 | 347
C-H: CS(=O)(=O)C1CCN([CH]c2ccccc2)C(=O)C1 + [H] | 370
C-H: CS(=O)(=O)C1C[CH]N(Cc2ccccc2)C(=O)C1 + [H] | 383
C-H: CS(=O)(=O)C1[CH]C(=O)N(Cc2ccccc2)CC1 + [H] | 396
C-C: [CH2]N1CCC(S(C)(=O)=O)CC1=O + [c]1ccccc1 | 407
C-H: CS(=O)(=O)[C]1CCN(Cc2ccccc2)C(=O)C1 + [H] | 409
C-H: CS(=O)(=O)C1[CH]CN(Cc2ccccc2)C(=O)C1 + [H] | 409
C-H: [CH2]S(=O)(=O)C1CCN(Cc2ccccc2)C(=O)C1 + [H] | 439
C-H: CS(=O)(=O)C1CCN(Cc2c[c]ccc2)C(=O)C1 + [H] | 471
C-H: CS(=O)(=O)C1CCN(Cc2[c]cccc2)C(=O)C1 + [H] | 471
C-H: CS(=O)(=O)C1CCN(Cc2cc[c]cc2)C(=O)C1 + [H] | 472

**CS(=O)(=O)C1CCN(Cl)C(=O)C1**

Cl-N: CS(=O)(=O)C1CC[N]C(=O)C1 + [Cl] | 265
C-S: C[S](=O)=O + O=C1C[CH]CCN1Cl | 295
C-S: [CH3] + O=C1CC([S](=O)=O)CCN1Cl | 303
C-H: CS(=O)(=O)C1C[CH]N(Cl)C(=O)C1 + [H] | 391
C-H: CS(=O)(=O)C1[CH]C(=O)N(Cl)CC1 + [H] | 395
C-H: CS(=O)(=O)[C]1CCN(Cl)C(=O)C1 + [H] | 411
C-H: CS(=O)(=O)C1[CH]CN(Cl)C(=O)C1 + [H] | 415
C-H: [CH2]S(=O)(=O)C1CCN(Cl)C(=O)C1 + [H] | 438

**CS(=O)(=O)C1CCN(F)C(=O)C1**

C-S: C[S](=O)=O + O=C1C[CH]CCN1F | 293
F-N: CS(=O)(=O)C1CC[N]C(=O)C1 + [F] | 299
C-S: [CH3] + O=C1CC([S](=O)=O)CCN1F | 304
C-H: CS(=O)(=O)C1C[CH]N(F)C(=O)C1 + [H] | 397
C-H: CS(=O)(=O)C1[CH]C(=O)N(F)CC1 + [H] | 397
C-H: CS(=O)(=O)[C]1CCN(F)C(=O)C1 + [H] | 412
C-H: CS(=O)(=O)C1[CH]CN(F)C(=O)C1 + [H] | 427
C-H: [CH2]S(=O)(=O)C1CCN(F)C(=O)C1 + [H] | 437